## Electron affinities of radicals (calculated, gas phase, 298.15 K, ±2 kJ/mol)

radical,anion,electron affinity (kJ/mol)
[CH2]S(=O)(=O)CC=S,[CH2-]S(=O)(=O)CC=S,262
CS(=O)(=O)[CH]C=S,CS(=O)(=O)[CH-]C=S,313
CN(C)C[N]C(=O)C(N)Br,CN(C)C[N-]C(=O)C(N)Br,312
[CH2]C(=O)C(O)C(=O)OCC(C)C,[CH2-]C(=O)C(O)C(=O)OCC(C)C,254
CC(=O)[C](O)C(=O)OCC(C)C,CC(=O)[C-](O)C(=O)OCC(C)C,214
CC(=O)C([O])C(=O)OCC(C)C,CC(=O)C([O-])C(=O)OCC(C)C,260
CC(CCOC1[N]C1P(C)C)c1ccccc1C(N)=O,CC(CCOC1[N-]C1P(C)C)c1ccccc1C(N)=O,208
CC(CCOC1NC1P(C)C)c1ccccc1C([NH])=O,CC(CCOC1NC1P(C)C)c1ccccc1C([NH-])=O,331
CC#CC1=NN=C[N]1,CC#Cc1nnc[n-]1,322
[NH]C(=O)CC=COc1ccccc1,[NH-]C(=O)CC=COc1ccccc1,288
NC(=O)[CH]C=COc1ccccc1,NC(=O)[CH-]C=COc1ccccc1,150
O=S(=O)([CH]Br)NCC(F)(F)F,O=S(=O)([CH-]Br)NCC(F)(F)F,264
O=S(=O)(CBr)[N]CC(F)(F)F,O=S(=O)(CBr)[N-]CC(F)(F)F,367